## Electron affinities of radicals (calculated, gas phase, 298.15 K, ±2 kJ/mol)

radical: anion; electron affinity (kJ/mol)
C=Cc1cc(C[O])ccn1: C=Cc1cc(C[O-])ccn1; 236.0